Dissociation curves (computed, isolated molecules, molecules kept rigid in the shapes that they have in contact, zero with the same shapes far apart, machine-learned potential, ±0.4 kJ/mol)

**C[C@@H]1CS1 and pyridine (c1ccncc1), S···C**

{"distance_angstrom": 3.34, "interaction_energy_kj_per_mol": -8}
{"distance_angstrom": 3.54, "interaction_energy_kj_per_mol": -14}
{"distance_angstrom": 3.74, "interaction_energy_kj_per_mol": -16}
{"distance_angstrom": 3.94, "interaction_energy_kj_per_mol": -15}
{"distance_angstrom": 4.14, "interaction_energy_kj_per_mol": -13}
{"distance_angstrom": 4.44, "interaction_energy_kj_per_mol": -11}
{"distance_angstrom": 4.74, "interaction_energy_kj_per_mol": -8}
{"distance_angstrom": 5.24, "interaction_energy_kj_per_mol": -5}
{"distance_angstrom": 5.74, "interaction_energy_kj_per_mol": -3}
{"distance_angstrom": 6.74, "interaction_energy_kj_per_mol": -1}
{"distance_angstrom": 7.74, "interaction_energy_kj_per_mol": -1}
{"distance_angstrom": 9.74, "interaction_energy_kj_per_mol": 0}

**CC[SiH2]OC[SiH3] and formamide (NC=O), Si···O**

{"distance_angstrom": 3.10, "interaction_energy_kj_per_mol": -20}
{"distance_angstrom": 3.30, "interaction_energy_kj_per_mol": -31}
{"distance_angstrom": 3.50, "interaction_energy_kj_per_mol": -34}
{"distance_angstrom": 3.70, "interaction_energy_kj_per_mol": -32}
{"distance_angstrom": 3.90, "interaction_energy_kj_per_mol": -29}
{"distance_angstrom": 4.20, "interaction_energy_kj_per_mol": -22}
{"distance_angstrom": 4.50, "interaction_energy_kj_per_mol": -17}
{"distance_angstrom": 5.00, "interaction_energy_kj_per_mol": -10}
{"distance_angstrom": 5.50, "interaction_energy_kj_per_mol": -6}
{"distance_angstrom": 6.50, "interaction_energy_kj_per_mol": -2}
{"distance_angstrom": 7.50, "interaction_energy_kj_per_mol": -1}
{"distance_angstrom": 9.50, "interaction_energy_kj_per_mol": 0}